Conformers, computed (gas phase, atoms numbered as in the SMILES, hydrogens last, from a machine-learned potential, ±0.4 kJ/mol)

NN1CCN(C(F)(F)F)CC1

conformer	shape	energy above the lowest (kJ/mol)
1	H12-N1-N2-C3 -39°; C4-N5-C6-F7 176°; N1 on N2 equatorial; C6 on N5 equatorial	0.0
2	H12-N1-N2-C3 76°; C4-N5-C6-F7 67°; N1 on N2 equatorial; C6 on N5 axial	7.9
3	H12-N1-N2-C3 67°; C4-N5-C6-F7 176°; N1 on N2 equatorial; C6 on N5 equatorial	10.3

COCO[SiH3]

conformer	shape	energy above the lowest (kJ/mol)
1	C1-O2-C3-O4 69°; O2-C3-O4-Si5 54°	0.0
2	C1-O2-C3-O4 -67°; O2-C3-O4-Si5 -176°	8.4
3	C1-O2-C3-O4 -175°; O2-C3-O4-Si5 50°	9.9
4	C1-O2-C3-O4 -180°; O2-C3-O4-Si5 -180°	21.2

CO/C(C[Si](C)(C)C)=N/CC1CC1

conformer	shape	energy above the lowest (kJ/mol)
1	C1-O2-C3-C4 -177°; O2-C3-C4-Si5 85°; C3-C4-Si5-C6 61°; C3-N9-C10-C11 -113°; N9-C10-C11-C12 157°	0.0
2	C1-O2-C3-C4 178°; O2-C3-C4-Si5 -81°; C3-C4-Si5-C6 -60°; C3-N9-C10-C11 92°; N9-C10-C11-C12 150°	1.1
3	C1-O2-C3-C4 -178°; O2-C3-C4-Si5 80°; C3-C4-Si5-C6 -62°; C3-N9-C10-C11 179°; N9-C10-C11-C12 84°	1.5
4	C1-O2-C3-C4 179°; O2-C3-C4-Si5 -61°; C3-C4-Si5-C6 88°; C3-N9-C10-C11 -83°; N9-C10-C11-C12 -76°	1.9
5	C1-O2-C3-C4 178°; O2-C3-C4-Si5 -74°; C3-C4-Si5-C6 -41°; C3-N9-C10-C11 165°; N9-C10-C11-C12 -155°	2.0

CO/C(C[Si](C)(C)C)=N\CC1CC1

conformer	shape	energy above the lowest (kJ/mol)
1	C1-O2-C3-C4 -7°; O2-C3-C4-Si5 -167°; C3-C4-Si5-C6 59°; C3-N9-C10-C11 -168°; N9-C10-C11-C12 -32°	0.0
2	C1-O2-C3-C4 1°; O2-C3-C4-Si5 169°; C3-C4-Si5-C6 65°; C3-N9-C10-C11 173°; N9-C10-C11-C12 -41°	0.0
3	C1-O2-C3-C4 1°; O2-C3-C4-Si5 177°; C3-C4-Si5-C6 -61°; C3-N9-C10-C11 179°; N9-C10-C11-C12 82°	1.8
4	C1-O2-C3-C4 -16°; O2-C3-C4-Si5 -91°; C3-C4-Si5-C6 58°; C3-N9-C10-C11 178°; N9-C10-C11-C12 -36°	1.9
5	C1-O2-C3-C4 -15°; O2-C3-C4-Si5 -93°; C3-C4-Si5-C6 -69°; C3-N9-C10-C11 -174°; N9-C10-C11-C12 86°	5.1